# Reaction thermochemistry, computed (gas phase, 298.15 K, machine-learned potential, ±2 kJ/mol)

reaction: reaction enthalpy (kJ/mol)
NCC(O)=CCCO + chlorine (ClCl) → NCC(O)=CCC(O)Cl + hydrogen chloride (Cl): -140.7
NCC(O)=CCCO + bromine (BrBr) → NCC(O)(Br)C(Br)CCO: -122.8
NCC(O)=CCCO + water (O) → NCC(O)(O)CCCO: -80.2
NCC(O)=CCCO + methane (C) → CC(O)=CCCO + methylamine (CN): 19.4
NCC(O)=CCCO + hydrogen chloride (Cl) → NCC(O)(Cl)CCCO: -67.9
NCC(O)=CCCO + hydrogen chloride (Cl) → NCC(O)C(Cl)CCO: -45.2
NCC(O)=CCCO + chlorine (ClCl) → NC(Cl)C(O)=CCCO + hydrogen chloride (Cl): -131.3
NCC(O)=CCCO + methane (C) → CCC=C(O)CN + methanol (CO): 29.5